## Enthalpies of isomers, computed (isolated molecules, 298.15 K)

### C9H16ClN3O3S (±1.1 kJ/mol)

isomer	relative enthalpy (kJ/mol)
CNCC(=O)N[C@@]1(NC)SC[C@@H](C(=O)O)[C@@H]1Cl	21
CNCC(=O)N[C@@]1(NC)SC[C@H](C(=O)O)[C@H]1Cl	18
CNCC(=O)N[C@@]1(NC)SC[C@H](C(=O)O)[C@@H]1Cl	18
CNCC(=O)N[C@@]1(NC)SC[C@@H](C(=O)O)[C@H]1Cl	0

### C10H14ClN5O3 (±3 kJ/mol)

isomer	relative enthalpy (kJ/mol)
COCN(CCCl)[C@@](C#N)(c1cnnnc1)C(O)O	292
C=CO[C@@H](Cl)CN(C(=O)CNC(C)=O)c1nc[nH]n1	0

### C10H11ClF3N5O3 (±1.3 kJ/mol)

isomer	relative enthalpy (kJ/mol)
CO[C@@H]1[C@@H](C#CN(O)c2nnno2)CNC[C@@]1(Cl)C(F)(F)F	9
CO[C@@H]1[C@@H](C#CN(O)c2nnno2)CNC[C@]1(Cl)C(F)(F)F	8
CO[C@@H]1[C@H](C#CN(O)c2nnno2)CNC[C@@]1(Cl)C(F)(F)F	6
CO[C@@H]1[C@H](C#CN(O)c2nnno2)CNC[C@]1(Cl)C(F)(F)F	0

### C5H9BO3 (±0.8 kJ/mol)

isomer	relative enthalpy (kJ/mol)
CC(=O)[C@@H]1C[C@H]1B(O)O	7
CC(=O)[C@@H]1C[C@@H]1B(O)O	0

### C10H19NOS (±1 kJ/mol)

isomer	relative enthalpy (kJ/mol)
N[C@@H]1CCC[C@@H]2CC[C@@H](CO)S[C@@H]21	18
N[C@@H]1CCC[C@@H]2CC[C@H](CO)S[C@@H]21	9
N[C@@H]1CCC[C@@H]2CC[C@@H](CO)S[C@H]21	1
N[C@@H]1CCC[C@@H]2CC[C@H](CO)S[C@H]21	0

### C14H13NO3 (±3 kJ/mol)

isomer	relative enthalpy (kJ/mol)
CC#C[C@@H]1CC[C@H](c2ccc([N+](=O)[O-])cc2)C1=O	501
C=C/C=C(\C(=O)C(=C)C)c1ccc([N+](=O)[O-])cc1	495
O=N[C@@H](COc1ccccc1)Oc1ccccc1	404
COCc1ccc(-c2ccc([N+](=O)[O-])cc2)cc1	392
O=[N+]([O-])c1ccc(-c2ccc(CCO)cc2)cc1	344
O=[N+]([O-])c1ccc(-c2cccc(CCO)c2)cc1	344
C=C[C@@H](OC(=O)Cc1ccncc1)c1ccco1	222
C=C[C@@H](OC(=O)Cc1ccco1)c1ccncc1	219
Nc1ccc(C(=O)/C=C\[C@@H](O)c2ccco2)cc1	215
O=C(O)N(Cc1ccccc1)Oc1ccccc1	204
N#Cc1ccc(CC(=O)OC(=O)CC2CC2)cc1	156
CC(=O)Nc1cccc2ccc(OC(C)=O)cc12	0

### C4H6ClNO4 (±1.9 kJ/mol)

isomer	relative enthalpy (kJ/mol)
O=C(C[C@@H](O)Cl)C[N+](=O)[O-]	64
O=C(C[N+](=O)[O-])OCCCl	48
O=C(O)[C@@H](CCCl)[N+](=O)[O-]	0

### C8H14N4OS (±1 kJ/mol)

isomer	relative enthalpy (kJ/mol)
ON[C@@H]1NC[C@@H](CCc2cnc[nH]2)S1	3
ON[C@@H]1NC[C@H](CCc2cnc[nH]2)S1	0